**Acidities of O=C(O)CC=C=CCO (computed, isolated molecules, 298.15 K, ±2 kJ/mol)**

ion formed	atom	deprotonation enthalpy (kJ/mol)
O=C([O-])CC=C=CCO	O	1395
O=C(O)[CH-]C=C=CCO	C	1455